Distorted molecules, calculated positions (bohr), displacements from the relaxed shape (bohr), forces (hartree/bohr, ±0.00018) and work on the way back, half of force times distance (hartree). Atoms in the order of the SMILES, hydrogens last

# OB(O)/C=C/[C@H](O)F

atom x y z dx dy dz Fx Fy Fz work
O1 -5.418 1.959 -0.936 -0.103 -0.110 -0.003 0.0785 0.0280 -0.0736 0.0055
B2 -2.648 1.669 -1.491 0.171 -0.041 0.006 -0.1116 0.0616 -0.0663 0.0110
O3 -1.938 2.949 -3.753 -0.059 0.085 -0.160 0.0334 -0.0467 0.0579 0.0076
C4 -1.153 0.038 0.098 -0.125 -0.012 -0.052 0.1294 -0.0420 0.0303 0.0086
C5 1.538 -0.141 -0.353 0.103 0.015 0.012 -0.1288 0.0069 0.0294 0.0064
C6 3.199 -1.616 1.147 -0.056 0.093 0.019 0.0520 -0.0854 -0.0009 0.0054
O7 2.243 -2.552 3.333 0.060 -0.059 -0.031 -0.0614 0.0418 -0.0033 0.0030
F8 5.333 -0.305 1.699 -0.041 -0.069 0.067 0.0183 0.0188 0.0005 0.0010
H9 -5.809 1.256 0.563 0.027 0.035 -0.014 -0.0171 -0.0308 0.0627 0.0012
H10 -3.216 3.889 -4.482 -0.072 0.044 -0.039 -0.0320 0.0180 -0.0107 -0.0018
H11 -1.752 -1.001 1.798 -0.019 -0.027 0.017 -0.0028 0.0075 -0.0119 0.0002
H12 2.314 0.760 -1.880 0.059 -0.063 0.085 0.0187 0.0226 -0.0355 0.0017
H13 3.922 -3.374 0.012 -0.043 -0.066 -0.015 -0.0111 0.0309 0.0082 0.0008
H14 3.229 -3.719 4.147 -0.058 -0.015 0.007 0.0345 -0.0311 0.0131 0.0007

Sum of the work: 0.0514 hartree. Energy above the relaxed shape: 0.0532 hartree

# C#C[C@H](O)CC(=O)CC#N

atom x y z dx dy dz Fx Fy Fz work
C1 -2.451 -1.840 4.900 -0.038 -0.036 -0.106 -0.0260 0.0298 0.3107 0.0165
C2 -2.273 -2.232 2.862 -0.189 0.047 0.058 0.0391 -0.0590 -0.2997 0.0138
C3 -1.750 -2.756 0.102 -0.080 0.035 0.000 0.0427 -0.0031 0.0273 0.0018
O4 0.111 -4.949 -0.385 0.086 -0.145 -0.070 0.0221 0.1076 0.0666 0.0092
C5 -1.048 -0.315 -1.253 -0.207 0.067 0.009 0.1122 -0.0316 0.0176 0.0126
C6 1.504 0.956 -0.617 -0.161 0.349 -0.277 0.0547 -0.2123 0.1011 0.0555
O7 3.387 -0.715 0.610 0.204 -0.040 -0.177 -0.1027 0.0938 -0.0696 0.0062
C8 2.181 3.443 -0.771 -0.090 0.053 0.045 0.0194 0.0923 0.0248 -0.0021
C9 1.309 4.744 -2.946 0.100 0.382 0.223 -0.1061 0.0337 -0.2349 0.0251
N10 0.239 5.121 -5.194 -0.101 0.046 -0.152 0.0919 -0.0257 0.1931 0.0199
H11 -2.569 -2.113 6.994 0.137 -0.682 0.037 0.0001 0.0154 -0.0360 0.0059
H12 -3.418 -3.116 -0.812 0.043 0.280 -0.096 -0.0433 -0.0273 -0.0175 0.0039
H13 1.641 -3.817 0.704 0.020 0.463 0.315 -0.0453 -0.0530 -0.0508 0.0207
H14 -2.254 1.092 -1.105 0.019 0.001 -0.026 -0.0738 0.0602 0.0024 0.0007
H15 -0.599 -0.756 -3.128 0.048 0.018 0.153 -0.0093 -0.0090 -0.0388 0.0033
H16 4.217 3.489 -0.695 -0.093 -0.144 0.092 0.0080 0.0087 0.0080 0.0006
H17 1.275 4.632 0.783 -0.200 0.173 0.021 0.0163 -0.0204 -0.0042 0.0034

Sum of the work: 0.1969 hartree. Energy above the relaxed shape: 0.2151 hartree

# C[S@](=O)[C@@H]1C(=O)OC[C@@H]1c1cccs1

atom x y z dx dy dz Fx Fy Fz work
C1 -0.971 2.470 5.677 0.000 0.000 0.000 -0.0008 -0.0002 0.0000 0.0000
S2 -0.257 2.482 2.368 0.000 0.000 0.000 0.0002 0.0014 -0.0013 0.0000
O3 -2.037 4.282 1.163 0.000 0.000 0.000 0.0003 -0.0006 0.0003 0.0000
C4 -1.606 -0.598 1.675 0.000 0.000 0.000 -0.0072 -0.0009 0.0072 0.0000
C5 -0.199 -2.864 2.741 0.000 0.000 0.000 -0.0006 -0.0002 -0.0005 0.0000
O6 0.900 -3.047 4.707 0.000 0.000 0.000 0.0003 0.0001 0.0004 0.0000
O7 -0.368 -4.787 1.066 0.000 0.000 0.000 0.0005 0.0001 -0.0010 0.0000
C8 -1.867 -4.038 -1.080 0.000 0.000 0.000 -0.0176 -0.0108 0.0095 0.0000
C9 -1.673 -1.155 -1.174 0.000 0.000 0.000 -0.0681 -0.0486 0.0540 0.0000
C10 0.594 -0.661 -2.261 -0.035 -0.432 0.282 0.0870 0.1696 -0.1367 0.0574
C11 0.813 1.932 -3.949 0.000 0.000 0.000 0.0101 -0.0646 0.0383 0.0000
C12 3.284 2.349 -4.912 0.000 0.000 0.000 -0.0308 -0.0045 0.0114 0.0000
C13 4.937 0.502 -4.204 0.000 0.000 0.000 -0.0046 -0.0099 0.0074 0.0000
S14 3.510 -1.749 -2.371 0.000 0.000 0.000 0.0294 -0.0263 0.0093 0.0000
H15 -3.010 2.307 5.912 0.000 0.000 0.000 0.0005 0.0001 0.0000 0.0000
H16 -0.320 4.276 6.411 0.000 0.000 0.000 0.0000 -0.0002 -0.0002 0.0000
H17 0.026 0.909 6.566 0.000 0.000 0.000 0.0001 -0.0002 0.0003 0.0000
H18 -3.522 -0.576 2.452 0.000 0.000 0.000 -0.0001 0.0003 0.0008 0.0000
H19 -1.080 -4.963 -2.732 0.000 0.000 0.000 -0.0003 0.0009 -0.0002 0.0000
H20 -3.807 -4.661 -0.775 0.000 0.000 0.000 -0.0001 -0.0023 0.0005 0.0000
H21 -3.330 -0.312 -2.048 0.000 0.000 0.000 0.0059 0.0029 -0.0041 0.0000
H22 -0.764 3.196 -4.222 0.000 0.000 0.000 -0.0030 -0.0032 0.0026 0.0000
H23 3.805 3.945 -6.067 0.000 0.000 0.000 -0.0011 0.0006 -0.0001 0.0000
H24 6.911 0.333 -4.664 0.000 0.000 0.000 0.0001 -0.0033 0.0020 0.0000

Sum of the work: 0.0574 hartree. Energy above the relaxed shape: 0.0664 hartree

# O=C(O)/C=C\C=N\B(O)O

atom x y z dx dy dz Fx Fy Fz work
O1 6.623 -2.410 -3.122 0.000 0.000 0.000 0.0006 -0.0043 -0.0013 0.0000
C2 4.652 -1.783 -2.163 0.000 0.000 0.000 0.0249 -0.0085 -0.0107 0.0000
O3 2.797 -3.459 -1.663 0.000 0.000 0.000 -0.0006 0.0011 0.0004 0.0000
C4 4.113 0.859 -1.448 0.000 0.000 0.000 0.1189 -0.0837 -0.0610 0.0000
C5 2.004 1.262 -0.574 0.001 -0.602 -0.119 -0.0799 0.2299 0.0766 0.0738
C6 -0.387 0.620 0.186 0.000 0.000 0.000 -0.0519 -0.0728 0.0042 0.0000
N7 -2.151 1.933 1.167 0.000 0.000 0.000 0.0168 0.0104 -0.0039 0.0000
B8 -4.604 0.875 1.792 0.000 0.000 0.000 -0.0015 -0.0022 -0.0003 0.0000
O9 -6.077 -0.112 -0.066 0.000 0.000 0.000 0.0005 0.0005 0.0005 0.0000
O10 -5.490 0.953 4.213 0.000 0.000 0.000 0.0015 0.0007 -0.0006 0.0000
H11 3.428 -5.074 -2.231 0.000 0.000 0.000 -0.0001 0.0002 -0.0001 0.0000
H12 5.703 2.082 -1.827 0.000 0.000 0.000 -0.0070 0.0055 0.0036 0.0000
H13 2.000 3.872 -0.058 0.000 0.000 0.000 -0.0025 -0.0675 -0.0125 0.0000
H14 -0.572 -1.387 -0.215 0.000 0.000 0.000 -0.0200 -0.0093 0.0053 0.0000
H15 -7.702 -0.615 0.561 0.000 0.000 0.000 0.0005 0.0003 -0.0001 0.0000
H16 -4.334 1.782 5.334 0.000 0.000 0.000 -0.0003 -0.0002 0.0000 0.0000

Sum of the work: 0.0738 hartree. Energy above the relaxed shape: 0.0908 hartree

# CC(=O)N[C@H](F)C(=O)O

atom x y z dx dy dz Fx Fy Fz work
C1 2.106 1.005 -4.188 -0.185 0.028 0.142 0.1806 0.0636 -0.1081 0.0235
C2 0.463 -0.273 -2.938 0.142 0.091 -0.159 -0.1703 -0.1348 0.2081 0.0348
O3 -0.880 -2.158 -3.312 0.031 -0.037 0.268 0.0240 0.0222 -0.0461 0.0062
N4 0.139 0.492 -0.309 0.104 -0.020 0.040 0.0521 0.0910 0.0359 -0.0025
C5 -1.828 -0.434 1.481 -0.129 0.159 0.160 0.0560 -0.0889 -0.0485 0.0146
F6 -4.233 0.371 1.179 -0.197 -0.239 -0.058 -0.0030 0.0291 0.0077 0.0034
C7 -0.823 -0.423 4.377 -0.055 -0.150 0.351 0.0369 0.1249 -0.1792 0.0418
O8 0.735 1.194 4.841 -0.169 0.057 0.205 0.0100 -0.0174 0.0261 -0.0013
O9 -2.126 -1.717 5.708 -0.044 -0.001 0.087 -0.0185 -0.0620 0.1577 -0.0073
H10 1.179 1.451 -5.912 -0.284 -0.019 0.230 0.0082 0.0088 -0.0258 0.0042
H11 4.038 -0.113 -4.473 0.196 0.214 0.205 -0.0466 0.0084 -0.0083 0.0045
H12 3.065 2.606 -3.352 0.046 -0.062 0.067 -0.0194 0.0111 0.0072 0.0005
H13 1.651 2.050 0.384 0.545 0.113 0.070 -0.0704 -0.0597 -0.0199 0.0233
H14 -1.973 -2.475 0.625 0.043 0.083 -0.192 0.0036 0.0281 0.0291 0.0016
H15 -1.136 -1.249 7.434 0.332 0.106 0.131 -0.0433 -0.0243 -0.0360 0.0108

Sum of the work: 0.1580 hartree. Energy above the relaxed shape: 0.1556 hartree

# CC(C)C[C@H](CN)C1CCC1

atom x y z dx dy dz Fx Fy Fz work
C1 4.104 -4.443 2.976 0.002 0.010 -0.024 -0.0007 -0.0073 0.0151 0.0002
C2 3.501 -1.868 1.928 -0.059 -0.027 0.015 0.0073 0.0139 -0.0343 0.0007
C3 5.216 -1.229 -0.350 -0.041 0.100 0.006 0.0029 -0.0603 -0.0136 0.0031
C4 0.684 -1.579 1.226 -0.075 0.062 -0.008 0.0385 -0.0251 -0.0111 0.0022
C5 -0.045 0.851 -0.056 0.074 0.015 -0.076 -0.0665 0.0072 0.1095 0.0066
C6 0.538 3.221 1.600 0.110 0.144 -0.144 -0.0099 -0.1207 0.0782 0.0149
N7 -0.057 5.395 0.531 0.036 -0.094 0.033 -0.0271 0.1291 -0.0403 0.0072
C8 -2.861 0.615 -0.498 0.048 0.007 0.132 -0.0208 0.0054 -0.0632 0.0047
C9 -3.603 -1.484 -2.584 0.110 0.029 -0.106 -0.0441 -0.0067 0.0276 0.0040
C10 -5.691 0.485 -3.657 0.044 0.197 -0.106 -0.0173 -0.0636 0.0957 0.0117
C11 -4.244 2.521 -2.407 -0.037 0.013 0.039 -0.0005 0.0362 0.0208 -0.0007
H12 6.140 -4.588 3.537 0.069 0.036 -0.049 -0.0177 0.0000 -0.0047 0.0005
H13 3.694 -5.909 1.515 -0.040 0.002 -0.072 0.0020 0.0085 0.0142 0.0005
H14 2.905 -4.725 4.710 -0.008 0.118 0.075 0.0123 -0.0056 -0.0169 0.0010
H15 3.922 -0.373 3.212 -0.072 0.079 -0.167 0.0047 0.0050 0.0221 0.0018
H16 4.881 0.584 -1.070 -0.170 -0.011 -0.011 0.0045 0.0301 -0.0052 0.0005
H17 7.221 -1.717 -0.030 -0.017 -0.106 -0.166 -0.0068 0.0160 0.0077 0.0014
H18 4.870 -2.522 -2.012 0.069 0.099 -0.114 -0.0080 0.0082 0.0147 0.0007
H19 0.329 -3.179 -0.063 0.021 0.013 -0.005 -0.0050 0.0053 0.0011 0.0000
H20 -0.320 -1.992 2.913 0.045 -0.022 -0.028 -0.0181 0.0026 0.0159 0.0007
H21 0.885 0.995 -1.638 -0.026 -0.144 0.111 0.0469 0.0105 -0.0934 0.0065
H22 -0.600 2.867 3.477 0.031 0.057 -0.035 0.0174 -0.0008 -0.0221 -0.0006
H23 2.488 2.953 2.208 0.061 -0.128 -0.030 0.0040 0.0160 -0.0049 0.0008
H24 -1.967 5.740 0.260 0.000 0.033 0.054 0.0198 -0.0139 0.0007 0.0002
H25 0.491 6.974 1.573 0.036 0.040 -0.048 -0.0003 -0.0207 -0.0125 0.0001
H26 -4.077 0.463 1.149 -0.064 0.013 0.034 0.0074 -0.0060 0.0069 0.0002
H27 -2.185 -1.887 -3.987 0.033 -0.034 -0.129 0.0103 0.0019 -0.0003 -0.0002
H28 -4.394 -3.365 -1.779 -0.070 -0.052 -0.086 0.0146 0.0310 -0.0159 0.0006
H29 -7.527 -0.014 -2.551 0.004 -0.071 0.021 0.0284 0.0120 -0.0199 0.0006
H30 -6.074 0.389 -5.522 -0.004 0.126 0.056 -0.0093 0.0057 -0.0623 0.0014
H31 -2.864 3.154 -3.748 -0.014 -0.094 0.058 0.0113 0.0110 -0.0043 0.0007
H32 -5.387 4.241 -1.716 -0.122 0.167 -0.085 0.0197 -0.0250 -0.0055 0.0031

Sum of the work: 0.0752 hartree. Energy above the relaxed shape: 0.0724 hartree